Conformers (calculated, gas phase, atoms numbered as in the SMILES, hydrogens last, ±0.1 kcal/mol)

N#CCC(=N)OCc1ccccc1:

| conformer | shape | energy above the lowest (kcal/mol) |
| --- | --- | --- |
| 1 | C2-C3-C4-N5 -2°; C3-C4-O6-C7 177°; C4-O6-C7-C8 -83°; O6-C7-C8-C9 -73° | 0.00 |
| 2 | C2-C3-C4-N5 1°; C3-C4-O6-C7 180°; C4-O6-C7-C8 -178°; O6-C7-C8-C9 -97° | 0.20 |
| 3 | C2-C3-C4-N5 -119°; C3-C4-O6-C7 178°; C4-O6-C7-C8 -84°; O6-C7-C8-C9 -73° | 2.03 |
| 4 | C2-C3-C4-N5 -117°; C3-C4-O6-C7 -177°; C4-O6-C7-C8 177°; O6-C7-C8-C9 -66° | 2.06 |
| 5 | C2-C3-C4-N5 -117°; C3-C4-O6-C7 -175°; C4-O6-C7-C8 69°; O6-C7-C8-C9 -146° | 2.32 |

CP(C)[C@H]1C(=O)OC[C@@H]1[N+](=O)[O-]:

| conformer | shape | energy above the lowest (kcal/mol) |
| --- | --- | --- |
| 1 | C1-P2-C4-C5 68°; C8-C9-N10-O11 73° | 0.00 |
| 2 | C1-P2-C4-C5 75°; C8-C9-N10-O11 110° | 1.02 |
| 3 | C1-P2-C4-C5 -163°; C8-C9-N10-O11 -74° | 2.27 |

N#CN(CO)C[C@]1(C(F)F)CNC[C@H](S)[C@H]1NO:

| conformer | shape | energy above the lowest (kcal/mol) |
| --- | --- | --- |
| 1 | C2-N3-C4-O5 -77°; N3-C4-O5-H21 72°; C2-N3-C6-C7 -113°; N3-C6-C7-C8 60°; C6-C7-C8-F9 -84°; C6 on C7 equatorial; C8 on C7 axial; S15 on C14 equatorial; N17 on C16 equatorial | 0.00 |
| 2 | C2-N3-C4-O5 159°; N3-C4-O5-H21 -35°; C2-N3-C6-C7 -81°; N3-C6-C7-C8 -153°; C6-C7-C8-F9 -179°; C6 on C7 equatorial; C8 on C7 axial; S15 on C14 equatorial; N17 on C16 equatorial | 0.04 |
| 3 | C2-N3-C4-O5 -80°; N3-C4-O5-H21 74°; C2-N3-C6-C7 -90°; N3-C6-C7-C8 -43°; C6-C7-C8-F9 -179°; C6 on C7 equatorial; C8 on C7 axial; S15 on C14 equatorial; N17 on C16 equatorial; hydrogen bond O18-H···N1 2.03 Å | 0.16 |
| 4 | C2-N3-C4-O5 154°; N3-C4-O5-H21 -66°; C2-N3-C6-C7 -98°; N3-C6-C7-C8 76°; C6-C7-C8-F9 -68°; C6 on C7 equatorial; C8 on C7 axial; S15 on C14 equatorial; N17 on C16 equatorial | 1.62 |
| 5 | C2-N3-C4-O5 141°; N3-C4-O5-H21 -58°; C2-N3-C6-C7 -85°; N3-C6-C7-C8 -58°; C6-C7-C8-F9 65°; C6 on C7 equatorial; C8 on C7 axial; S15 on C14 equatorial; N17 on C16 equatorial; hydrogen bond O18-H···N1 2.04 Å | 4.43 |

N#CN(CO)C[C@]1(C(F)F)CNC[C@H](S)[C@@H]1NO:

| conformer | shape | energy above the lowest (kcal/mol) |
| --- | --- | --- |
| 1 | C2-N3-C4-O5 147°; N3-C4-O5-H21 -60°; C2-N3-C6-C7 -93°; N3-C6-C7-C8 -68°; C6-C7-C8-F9 81°; C6 on C7 equatorial; C8 on C7 axial; S15 on C14 equatorial; N17 on C16 axial; hydrogen bond O18-H···N1 2.04 Å | 0.00 |
| 2 | C2-N3-C4-O5 -72°; N3-C4-O5-H21 -75°; C2-N3-C6-C7 87°; N3-C6-C7-C8 93°; C6-C7-C8-F9 -62°; C6 on C7 axial; C8 on C7 equatorial; S15 on C14 axial; N17 on C16 equatorial | 0.70 |
| 3 | C2-N3-C4-O5 -79°; N3-C4-O5-H21 72°; C2-N3-C6-C7 -103°; N3-C6-C7-C8 61°; C6-C7-C8-F9 67°; C6 on C7 equatorial; C8 on C7 axial; S15 on C14 equatorial; N17 on C16 axial | 1.28 |
| 4 | C2-N3-C4-O5 -85°; N3-C4-O5-H21 -171°; C2-N3-C6-C7 -91°; N3-C6-C7-C8 -28°; C6-C7-C8-F9 -176°; C6 on C7 axial; C8 on C7 equatorial; S15 on C14 axial; N17 on C16 equatorial; hydrogen bond O18-H···N1 2.17 Å | 1.83 |
| 5 | C2-N3-C4-O5 143°; N3-C4-O5-H21 -70°; C2-N3-C6-C7 -86°; N3-C6-C7-C8 66°; C6-C7-C8-F9 171°; C6 on C7 axial; C8 on C7 equatorial; S15 on C14 axial; N17 on C16 equatorial | 1.92 |

N#CN(CO)C[C@]1(C(F)F)CNC[C@@H](S)[C@@H]1NO:

| conformer | shape | energy above the lowest (kcal/mol) |
| --- | --- | --- |
| 1 | C2-N3-C4-O5 -75°; N3-C4-O5-H21 70°; C2-N3-C6-C7 -107°; N3-C6-C7-C8 65°; C6-C7-C8-F9 -81°; C6 on C7 axial; C8 on C7 equatorial; S15 on C14 equatorial; N17 on C16 equatorial | 0.00 |
| 2 | C2-N3-C4-O5 69°; N3-C4-O5-H21 -74°; C2-N3-C6-C7 -94°; N3-C6-C7-C8 -70°; C6-C7-C8-F9 -172°; C6 on C7 axial; C8 on C7 equatorial; S15 on C14 equatorial; N17 on C16 equatorial; hydrogen bond O18-H···O5 2.01 Å | 0.56 |
| 3 | C2-N3-C4-O5 -78°; N3-C4-O5-H21 72°; C2-N3-C6-C7 -87°; N3-C6-C7-C8 175°; C6-C7-C8-F9 177°; C6 on C7 axial; C8 on C7 equatorial; S15 on C14 equatorial; N17 on C16 equatorial | 1.25 |
| 4 | C2-N3-C4-O5 169°; N3-C4-O5-H21 -29°; C2-N3-C6-C7 -88°; N3-C6-C7-C8 170°; C6-C7-C8-F9 -59°; C6 on C7 equatorial; C8 on C7 axial; S15 on C14 axial; N17 on C16 axial; hydrogen bond O18-H···N3 2.14 Å | 2.34 |
| 5 | C2-N3-C4-O5 81°; N3-C4-O5-H21 -83°; C2-N3-C6-C7 -80°; N3-C6-C7-C8 171°; C6-C7-C8-F9 -63°; C6 on C7 axial; C8 on C7 equatorial; S15 on C14 equatorial; N17 on C16 equatorial | 3.85 |

C[Si](C)(C)[C@H]1C[C@H](C[C@H]2CCCC[C@@H]2NO)[C@@H](N)C1:

| conformer | shape | energy above the lowest (kcal/mol) |
| --- | --- | --- |
| 1 | C1-Si2-C5-C6 -172°; C6-C7-C8-C9 57°; C7-C8-C9-C10 57°; C13-C14-N15-O16 -180°; C14-N15-O16-H46 -123°; C8 on C9 axial; N15 on C14 axial | 0.00 |
| 2 | C1-Si2-C5-C6 175°; C6-C7-C8-C9 84°; C7-C8-C9-C10 171°; C13-C14-N15-O16 177°; C14-N15-O16-H46 -123°; C8 on C9 axial; N15 on C14 axial | 1.49 |
| 3 | C1-Si2-C5-C6 57°; C6-C7-C8-C9 -84°; C7-C8-C9-C10 62°; C13-C14-N15-O16 180°; C14-N15-O16-H46 -125°; C8 on C9 axial; N15 on C14 axial | 2.83 |
| 4 | C1-Si2-C5-C6 174°; C6-C7-C8-C9 174°; C7-C8-C9-C10 92°; C13-C14-N15-O16 178°; C14-N15-O16-H46 -124°; C8 on C9 axial; N15 on C14 axial | 2.93 |
| 5 | C1-Si2-C5-C6 -67°; C6-C7-C8-C9 -55°; C7-C8-C9-C10 141°; C13-C14-N15-O16 164°; C14-N15-O16-H46 127°; C8 on C9 axial; N15 on C14 axial | 3.87 |